# Reaction energies, calculated (isolated molecules, 298.15 K, ±2 kJ/mol)

reaction: heat of reaction (kJ/mol); Gibbs energy of reaction (kJ/mol)
NN=CC1CCC1 + hydrogen ([H][H]) = CCCCC=NN: -141; -113
NN=CCC(=O)O = CC=NN + carbon dioxide (O=C=O): -32; -79